Computed torsional energies of CC[C@@H](C)N(C)C (gas phase, the rest relaxed at each angle, atoms numbered as in the SMILES, hydrogens last, ±0.4 kJ/mol)

C1-C2-C3-C4 angle (degrees): energy (kJ/mol)
-150: 12
-120: 27
-90: 17
-60: 13
-30: 15
0: 21
30: 11
60: 3
90: 6
120: 12
150: 4
180: 0